Bonds broken and formed, calculated (gas phase, 298.15 K, bond dissociation enthalpies in kJ/mol, ±1.9 kJ/mol)

O=C(O)c1ccno1 + [H][H] -> O=CO + c1cnoc1: ΔH -18.9 kJ/mol
  broken: C-C in O=C(O)c1ccno1 454.6, H-H in [H][H] 435.4
  formed: C-H in O=CO 411.6, C-H in c1cnoc1 497.3